Heats of reaction, calculated (gas phase, 298.15 K, ±0.8 kcal/mol)

reaction	type	heat of reaction (kcal/mol)	Gibbs energy of reaction (kcal/mol)
O=C(C=CCCO)OCc1ccco1 + Cl (hydrogen chloride) → O=C(CC(Cl)CCO)OCc1ccco1	addition of hydrogen chloride to the C=C bond	-13.3	-2.0
O=C(C=CCCO)OCc1ccco1 + O[N+](=O)[O-] (nitric acid) → O=C(C=CCCO)OCc1ccc([N+](=O)[O-])o1 + O (water)	nitration of the aromatic ring with nitric acid	-24.4	-22.8
O=C(C=CCCO)OCc1ccco1 + O (water) → O=C(OCc1ccco1)C(O)CCCO	addition of water to the C=C bond	-8.9	3.7
O=C(C=CCCO)OCc1ccco1 + Cl (hydrogen chloride) → O=C(OCc1ccco1)C(Cl)CCCO	addition of hydrogen chloride to the C=C bond	-11.7	0.6
O=[N+]([O-])C=CC1CO1 + ClCl (chlorine) → O=[N+]([O-])C=CC1OC1Cl + Cl (hydrogen chloride)	chlorination of a saturated carbon	-29.0	-28.4
O=[N+]([O-])C=CC1CO1 + C=CC=C (1,3-butadiene) → O=[N+]([O-])C1CC=CCC1C1CO1	Diels-Alder reaction with 1,3-butadiene	-43.6	-28.8
O=[N+]([O-])C=CC1CO1 + 3 [H][H] (hydrogen) → NC=CC1CO1 + 2 O (water)	reduction of the nitro group with hydrogen	-111.4	-107.6
O=[N+]([O-])C=CC1CO1 + O (water) → O=[N+]([O-])C(O)CC1CO1	addition of water to the C=C bond	-15.6	-3.9
N#CCC(Br)CCc1ccccc1 + O (water) → NC(=O)CC(Br)CCc1ccccc1	addition of water to the C≡N bond	-18.4	-6.2
N#CCC(Br)CCc1ccccc1 + Cl (hydrogen chloride) → N#CCC(Cl)CCc1ccccc1 + Br (hydrogen bromide)	exchange of bromine for chlorine	1.9	1.7
N#CCC(Br)CCc1ccccc1 + ClCl (chlorine) → N#CC(Cl)C(Br)CCc1ccccc1 + Cl (hydrogen chloride)	chlorination of a saturated carbon	-22.4	-21.6
N#CCC(Br)CCc1ccccc1 + C (methane) → BrCCCc1ccccc1 + CCC#N	exchange of groups with methane	3.9	1.3
O=NOc1ccc(C(F)(F)F)cc1 + C (methane) → Cc1ccc(ON=O)cc1 + FC(F)F (fluoroform)	exchange of groups with methane	5.1	2.6
O=NOc1ccc(C(F)(F)F)cc1 + O (water) → Oc1ccc(C(F)(F)F)cc1 + O=NO	hydrolysis of the nitrite	0.4	-0.5
O=NOc1ccc(C(F)(F)F)cc1 + ClCl (chlorine) → O=NOc1ccc(C(F)(F)F)c(Cl)c1 + Cl (hydrogen chloride)	chlorination of the aromatic ring	-25.6	-24.9
O=NOc1ccc(C(F)(F)F)cc1 + O[N+](=O)[O-] (nitric acid) → O=NOc1ccc(C(F)(F)F)cc1[N+](=O)[O-] + O (water)	nitration of the aromatic ring with nitric acid	-23.2	-21.7